**Conformers, computed (isolated molecules, atoms numbered as in the SMILES, hydrogens last, machine-learned potential, ±0.1 kcal/mol)**

CS(=O)(=O)c1ccc(S(=O)(=O)[C@@H]2C[C@H](NO)NCN2)cc1C(F)F:

| conformer | shape | relative energy (kcal/mol) |
| --- | --- | --- |
| 1 | C1-S2-C5-C6 97°; C7-C8-S9-O10 -149°; C8-S9-C12-C13 -168°; C13-C14-N15-O16 70°; C14-N15-O16-H35 -124°; S9 on C12 equatorial; N15 on C14 equatorial | 0.00 |
| 2 | C1-S2-C5-C6 98°; C7-C8-S9-O10 24°; C8-S9-C12-C13 -169°; C13-C14-N15-O16 159°; C14-N15-O16-H35 103°; S9 on C12 equatorial; N15 on C14 equatorial | 0.74 |
| 3 | C1-S2-C5-C6 97°; C7-C8-S9-O10 -156°; C8-S9-C12-C13 -169°; C13-C14-N15-O16 179°; C14-N15-O16-H35 39°; S9 on C12 equatorial; N15 on C14 equatorial; hydrogen bond O16-H···N17 2.17 Å | 1.87 |
| 4 | C1-S2-C5-C6 97°; C7-C8-S9-O10 19°; C8-S9-C12-C13 -170°; C13-C14-N15-O16 -68°; C14-N15-O16-H35 -40°; S9 on C12 equatorial; N15 on C14 equatorial; hydrogen bond O16-H···N17 2.17 Å | 3.07 |
| 5 | C1-S2-C5-C6 4°; C7-C8-S9-O10 19°; C8-S9-C12-C13 -168°; C13-C14-N15-O16 71°; C14-N15-O16-H35 -125°; S9 on C12 equatorial; N15 on C14 equatorial | 4.77 |

CS(=O)(=O)c1ccc(S(N)(=O)=O)c(Cl)n1:

| conformer | shape | relative energy (kcal/mol) |
| --- | --- | --- |
| 1 | C1-S2-C5-C6 -136°; C7-C8-S9-N10 -121°; C8-S9-N10-H21 -108° | 0.00 |
| 2 | C1-S2-C5-C6 -134°; C7-C8-S9-N10 121°; C8-S9-N10-H21 -70° | 0.13 |
| 3 | C1-S2-C5-C6 -133°; C7-C8-S9-N10 120°; C8-S9-N10-H21 108° | 0.26 |
| 4 | C1-S2-C5-C6 -180°; C7-C8-S9-N10 0°; C8-S9-N10-H21 116° | 3.14 |